Enthalpies of homolysis of CS(=O)NC(=O)O (computed, gas phase, 298.15 K, ±0.019 eV):

bond: radicals formed | enthalpy of homolysis (eV)
C-S: methyl radical, [CH3] + O=[S]NC(=O)O | 2.407
N-S: C[S]=O + [NH]C(=O)O | 2.648
C-N: CS([NH])=O + O=[C]O | 3.744
N-H: CS(=O)[N]C(=O)O + hydrogen atom, [H] | 4.217
C-H: [CH2]S(=O)NC(=O)O + hydrogen atom, [H] | 4.449
C-O: CS(=O)N[C]=O + hydroxyl radical, [OH] | 4.700
O-H: CS(=O)NC([O])=O + hydrogen atom, [H] | 4.806